Bond dissociation enthalpy by substituent (calculated, gas phase, 298.15 K, machine-learned potential, ±0.6 kcal/mol):

substituent: molecule, product, bond dissociation enthalpy (kcal/mol)
tert-butyl: CC(C)(C)c1cccc(C(=O)NC[N+](=O)[O-])c1, CC(C)(C)c1cccc(C(=O)N[CH][N+](=O)[O-])c1 + [H], 87.2
methyl: Cc1cccc(C(=O)NC[N+](=O)[O-])c1, Cc1cccc(C(=O)N[CH][N+](=O)[O-])c1 + [H], 87.3
isopropyl: CC(C)c1cccc(C(=O)NC[N+](=O)[O-])c1, CC(C)c1cccc(C(=O)N[CH][N+](=O)[O-])c1 + [H], 87.3
methoxy: COc1cccc(C(=O)NC[N+](=O)[O-])c1, COc1cccc(C(=O)N[CH][N+](=O)[O-])c1 + [H], 87.4
ethynyl: C#Cc1cccc(C(=O)NC[N+](=O)[O-])c1, C#Cc1cccc(C(=O)N[CH][N+](=O)[O-])c1 + [H], 87.8
hydroxy: O=C(NC[N+](=O)[O-])c1cccc(O)c1, O=C(N[CH][N+](=O)[O-])c1cccc(O)c1 + [H], 88.1
carbamoyl: NC(=O)c1cccc(C(=O)NC[N+](=O)[O-])c1, NC(=O)c1cccc(C(=O)N[CH][N+](=O)[O-])c1 + [H], 88.5
cyano: N#Cc1cccc(C(=O)NC[N+](=O)[O-])c1, N#Cc1cccc(C(=O)N[CH][N+](=O)[O-])c1 + [H], 88.5

bromo: BrCCCc1ccncc1, BrC[CH]Cc1ccncc1 + [H], 96.7
hydroxymethyl: OCCCCc1ccncc1, OCC[CH]Cc1ccncc1 + [H], 98.8
cyclobutyl: c1cc(CCCC2CCC2)ccn1, [CH](Cc1ccncc1)CC1CCC1 + [H], 98.8
H: CCCc1ccncc1, C[CH]Cc1ccncc1 + [H], 99.1
methyl: CCCCc1ccncc1, CC[CH]Cc1ccncc1 + [H], 99.4
2-hydroxyethyl: OCCCCCc1ccncc1, OCCC[CH]Cc1ccncc1 + [H], 99.4
hydroxy: OCCCc1ccncc1, OC[CH]Cc1ccncc1 + [H], 100.3

carbamoyl: NC(=O)c1cccc(C(N)=O)c1, NC(=O)c1[c]ccc(C(N)=O)c1 + [H], 111.1
dimethylamino: CN(C)c1cccc(C(N)=O)c1, CN(C)c1[c]ccc(C(N)=O)c1 + [H], 111.4
tert-butyl: CC(C)(C)c1cccc(C(N)=O)c1, CC(C)(C)c1[c]ccc(C(N)=O)c1 + [H], 111.6
acetyl: CC(=O)c1cccc(C(N)=O)c1, CC(=O)c1[c]ccc(C(N)=O)c1 + [H], 112.1
vinyl: C=Cc1cccc(C(N)=O)c1, C=Cc1[c]ccc(C(N)=O)c1 + [H], 112.4
benzyl: NC(=O)c1cccc(Cc2ccccc2)c1, NC(=O)c1cc[c]c(Cc2ccccc2)c1 + [H], 112.7
amino: NC(=O)c1cccc(N)c1, NC(=O)c1cc[c]c(N)c1 + [H], 113.4
methylsulfonyl: CS(=O)(=O)c1cccc(C(N)=O)c1, CS(=O)(=O)c1[c]ccc(C(N)=O)c1 + [H], 114.6